Relaxed molecules: calculated positions (Å); atoms in the order of the SMILES, hydrogens last

atom	x (Å)	y (Å)	z (Å)
C1	-2.063	1.456	-0.039
C2	-1.114	0.403	-0.603
C3	-1.872	-0.910	-0.823
C4	-0.537	0.888	-1.938
C5	0.004	0.179	0.365
C6	0.326	0.708	1.575
C7	1.539	0.069	1.988
C8	1.864	-0.802	1.002
C9	2.986	-1.734	0.819
Cl10	4.191	-1.120	-0.373
O11	0.938	-0.748	0.004
H12	-2.491	1.130	0.909
H13	-2.879	1.625	-0.741
H14	-1.550	2.404	0.119
H15	-1.208	-1.677	-1.219
H16	-2.298	-1.273	0.112
H17	-2.683	-0.754	-1.535
H18	-1.340	1.022	-2.663
H19	0.174	0.166	-2.336
H20	-0.023	1.842	-1.811
H21	-0.230	1.457	2.109
H22	2.098	0.237	2.893
H23	2.652	-2.693	0.433
H24	3.515	-1.873	1.755

SMILES: CC(C)(C)c1ccc(CCl)o1

---

atom	x (Å)	y (Å)	z (Å)
O1	-1.620	-0.525	-1.833
C2	-1.138	0.150	-0.751
C3	-1.991	0.411	0.251
C4	-1.714	1.185	1.460
C5	-0.913	2.329	1.492
C6	-0.714	2.995	2.695
N7	-1.258	2.623	3.856
C8	-2.049	1.547	3.819
C9	-2.306	0.811	2.671
C10	0.321	0.515	-0.813
C11	1.155	-0.644	-1.304
C12	1.358	-1.754	-0.480
C13	2.094	-2.841	-0.930
C14	2.634	-2.837	-2.215
C15	2.434	-1.741	-3.042
C16	1.696	-0.650	-2.587
H17	-0.879	-0.898	-2.321
H18	-2.983	-0.018	0.162
H19	-0.472	2.723	0.588
H20	-0.091	3.880	2.724
H21	-2.498	1.256	4.761
H22	-2.955	-0.053	2.717
H23	0.656	0.823	0.175
H24	0.452	1.365	-1.488
H25	0.932	-1.760	0.515
H26	2.248	-3.692	-0.282
H27	3.206	-3.684	-2.565
H28	2.851	-1.729	-4.039
H29	1.549	0.208	-3.231

SMILES: O/C(=C/c1ccncc1)Cc1ccccc1

---

atom	x (Å)	y (Å)	z (Å)
C1	2.419	1.998	4.103
C2	2.230	1.064	2.999
C3	2.068	0.294	2.079
C4	1.911	-0.623	1.003
C5	0.877	-0.613	0.132
C6	-0.203	0.342	0.203
C7	-1.271	0.434	-0.620
C8	-1.627	-0.365	-1.763
C9	-2.723	-0.287	-2.576
C10	-2.584	-1.313	-3.555
C11	-1.416	-1.941	-3.272
O12	-0.819	-1.381	-2.188
H13	2.781	2.957	3.736
H14	1.480	2.169	4.628
H15	3.142	1.612	4.817
H16	2.684	-1.371	0.889
H17	0.862	-1.355	-0.650
H18	-0.142	1.062	1.009
H19	-1.994	1.213	-0.416
H20	-3.528	0.421	-2.474
H21	-3.256	-1.553	-4.359
H22	-0.893	-2.763	-3.723

SMILES: CC#C/C=C\C=C/c1ccco1

---

atom	x (Å)	y (Å)	z (Å)
C1	0.521	2.405	-2.570
O2	0.835	1.138	-1.982
C3	-0.035	0.730	-1.050
O4	-1.008	1.361	-0.722
C5	0.344	-0.618	-0.497
C6	-0.461	-0.970	0.739
C7	-0.159	-2.391	1.219
C8	-0.149	0.005	1.847
O9	0.833	0.697	1.913
O10	-1.090	-0.015	2.811
H11	1.318	2.603	-3.277
H12	0.483	3.176	-1.805
H13	-0.440	2.357	-3.076
H14	1.411	-0.618	-0.281
H15	0.171	-1.359	-1.280
H16	-1.525	-0.879	0.524
H17	0.899	-2.498	1.459
H18	-0.405	-3.109	0.438
H19	-0.741	-2.632	2.105
H20	-0.801	0.614	3.484

SMILES: COC(=O)C[C@@H](C)C(=O)O

---

atom	x (Å)	y (Å)	z (Å)
C1	4.297	-1.841	-0.820
C2	3.107	-1.291	-0.175
C3	2.145	-0.820	0.381
C4	0.938	-0.256	0.979
C5	0.075	0.465	-0.059
O6	0.794	1.623	-0.426
O7	-0.150	-0.347	-1.182
C8	-1.274	0.838	0.516
C9	-2.303	-0.269	0.836
C10	-3.409	0.681	0.324
C11	-2.319	1.480	-0.427
H12	4.114	-2.021	-1.877
H13	5.133	-1.148	-0.734
H14	4.586	-2.783	-0.360
H15	1.198	0.456	1.762
H16	0.342	-1.052	1.426
H17	0.294	2.048	-1.129
H18	0.709	-0.696	-1.447
H19	-1.105	1.476	1.384
H20	-2.166	-1.116	0.166
H21	-2.368	-0.618	1.864
H22	-4.213	0.250	-0.265
H23	-3.835	1.265	1.137
H24	-2.398	2.565	-0.433
H25	-2.194	1.111	-1.444

SMILES: CC#CCC(O)(O)C1CCC1

---

atom	x (Å)	y (Å)	z (Å)
N1	-2.117	-0.401	4.765
C2	-1.975	-0.817	3.439
C3	-1.437	0.045	2.478
C4	-1.239	-0.383	1.176
C5	-1.565	-1.686	0.788
C6	-1.356	-2.168	-0.585
C7	-0.820	-1.457	-1.552
C8	-0.257	-0.716	-2.470
C9	1.237	-0.637	-2.682
C10	1.775	0.699	-2.234
C11	1.909	0.974	-0.872
C12	2.370	2.211	-0.442
C13	2.699	3.196	-1.369
C14	2.567	2.932	-2.727
C15	2.108	1.690	-3.155
C16	-2.103	-2.539	1.751
C17	-2.307	-2.116	3.058
H18	-2.828	-0.897	5.278
H19	-2.220	0.595	4.874
H20	-1.173	1.057	2.758
H21	-0.829	0.302	0.445
H22	-1.669	-3.185	-0.798
H23	-0.876	-0.079	-3.093
H24	1.464	-0.786	-3.738
H25	1.718	-1.439	-2.122
H26	1.650	0.211	-0.149
H27	2.475	2.408	0.616
H28	3.057	4.159	-1.035
H29	2.822	3.691	-3.454
H30	2.010	1.486	-4.213
H31	-2.368	-3.552	1.475
H32	-2.719	-2.799	3.789

SMILES: Nc1ccc(C=C=CCc2ccccc2)cc1

---

atom	x (Å)	y (Å)	z (Å)
C1	0.257	3.618	-1.032
C2	0.550	2.306	-1.697
O3	0.972	2.186	-2.827
N4	0.313	1.168	-0.949
N5	-0.153	1.241	0.315
C6	-0.360	0.153	0.973
C7	-0.156	-1.219	0.535
C8	-0.416	-2.257	1.337
C9	-0.213	-3.662	0.900
F10	0.664	-4.285	1.732
F11	-1.383	-4.349	0.984
H12	0.845	3.721	-0.123
H13	0.498	4.407	-1.734
H14	-0.790	3.670	-0.743
H15	0.515	0.293	-1.412
H16	-0.733	0.302	1.978
H17	0.213	-1.422	-0.463
H18	-0.788	-2.121	2.345
H19	0.162	-3.751	-0.118

SMILES: CC(=O)N/N=C\C=C\C(F)F

---

atom	x (Å)	y (Å)	z (Å)
C1	-1.172	-0.487	2.420
C2	-0.248	0.623	2.015
O3	0.867	0.744	2.478
C4	-0.737	1.634	0.990
O5	0.261	2.589	0.756
C6	-1.180	0.970	-0.323
C7	-0.152	0.056	-0.934
C8	-0.395	-1.315	-1.029
C9	0.551	-2.174	-1.580
C10	1.758	-1.669	-2.045
C11	2.009	-0.303	-1.963
C12	1.061	0.554	-1.415
H13	-2.209	-0.156	2.435
H14	-0.878	-0.866	3.394
H15	-1.084	-1.292	1.690
H16	-1.618	2.121	1.429
H17	0.996	2.340	1.334
H18	-2.104	0.417	-0.148
H19	-1.418	1.785	-1.009
H20	-1.341	-1.713	-0.684
H21	0.341	-3.232	-1.650
H22	2.495	-2.332	-2.476
H23	2.943	0.098	-2.329
H24	1.257	1.615	-1.355

SMILES: CC(=O)[C@@H](O)Cc1ccccc1